Conformers (calculated, isolated molecules, atoms numbered as in the SMILES, hydrogens last, machine-learned potential, ±0.004 eV)

**CCCC(=O)OC(=O)CCc1ccccc1**

| conformer | shape | relative energy (eV) |
| --- | --- | --- |
| 1 | C1-C2-C3-C4 176°; C2-C3-C4-O5 -127°; C3-C4-O6-C7 54°; C4-O6-C7-O8 11°; O6-C7-C9-C10 148° | 0.000 |
| 2 | C1-C2-C3-C4 174°; C2-C3-C4-O5 -123°; C3-C4-O6-C7 57°; C4-O6-C7-O8 10°; O6-C7-C9-C10 144° | 0.001 |
| 3 | C1-C2-C3-C4 -70°; C2-C3-C4-O5 -19°; C3-C4-O6-C7 34°; C4-O6-C7-O8 17°; O6-C7-C9-C10 46° | 0.025 |
| 4 | C1-C2-C3-C4 -179°; C2-C3-C4-O5 -11°; C3-C4-O6-C7 55°; C4-O6-C7-O8 17°; O6-C7-C9-C10 122° | 0.027 |
| 5 | C1-C2-C3-C4 -70°; C2-C3-C4-O5 -17°; C3-C4-O6-C7 168°; C4-O6-C7-O8 142°; O6-C7-C9-C10 -144° | 0.060 |

**CCCC(=O)OC(=O)CN**

| conformer | shape | relative energy (eV) |
| --- | --- | --- |
| 1 | C1-C2-C3-C4 -70°; C2-C3-C4-O5 -8°; C3-C4-O6-C7 -154°; C4-O6-C7-O8 31°; O6-C7-C9-N10 -174° | 0.000 |
| 2 | C1-C2-C3-C4 -59°; C2-C3-C4-O5 121°; C3-C4-O6-C7 178°; C4-O6-C7-O8 107°; O6-C7-C9-N10 178° | 0.015 |
| 3 | C1-C2-C3-C4 178°; C2-C3-C4-O5 -19°; C3-C4-O6-C7 39°; C4-O6-C7-O8 10°; O6-C7-C9-N10 -177° | 0.022 |
| 4 | C1-C2-C3-C4 70°; C2-C3-C4-O5 13°; C3-C4-O6-C7 174°; C4-O6-C7-O8 139°; O6-C7-C9-N10 -162° | 0.022 |
| 5 | C1-C2-C3-C4 58°; C2-C3-C4-O5 -119°; C3-C4-O6-C7 173°; C4-O6-C7-O8 149°; O6-C7-C9-N10 -162° | 0.042 |

**CCCC(=O)OC(=O)COc1ccccc1**

| conformer | shape | relative energy (eV) |
| --- | --- | --- |
| 1 | C1-C2-C3-C4 71°; C2-C3-C4-O5 10°; C3-C4-O6-C7 161°; C4-O6-C7-O8 140°; O6-C7-C9-O10 -29° | 0.000 |
| 2 | C1-C2-C3-C4 70°; C2-C3-C4-O5 13°; C3-C4-O6-C7 -158°; C4-O6-C7-O8 -139°; O6-C7-C9-O10 26° | 0.019 |
| 3 | C1-C2-C3-C4 -65°; C2-C3-C4-O5 -43°; C3-C4-O6-C7 47°; C4-O6-C7-O8 17°; O6-C7-C9-O10 34° | 0.032 |
| 4 | C1-C2-C3-C4 -61°; C2-C3-C4-O5 139°; C3-C4-O6-C7 176°; C4-O6-C7-O8 136°; O6-C7-C9-O10 -32° | 0.053 |

**CCCC(=O)OC(=O)CS**

| conformer | shape | relative energy (eV) |
| --- | --- | --- |
| 1 | C1-C2-C3-C4 -70°; C2-C3-C4-O5 -16°; C3-C4-O6-C7 166°; C4-O6-C7-O8 148°; O6-C7-C9-S10 -47° | 0.000 |
| 2 | C1-C2-C3-C4 -60°; C2-C3-C4-O5 131°; C3-C4-O6-C7 177°; C4-O6-C7-O8 157°; O6-C7-C9-S10 -58° | 0.015 |
| 3 | C1-C2-C3-C4 70°; C2-C3-C4-O5 15°; C3-C4-O6-C7 82°; C4-O6-C7-O8 -1°; O6-C7-C9-S10 147° | 0.022 |
| 4 | C1-C2-C3-C4 -70°; C2-C3-C4-O5 -14°; C3-C4-O6-C7 171°; C4-O6-C7-O8 138°; O6-C7-C9-S10 -133° | 0.034 |
| 5 | C1-C2-C3-C4 -178°; C2-C3-C4-O5 1°; C3-C4-O6-C7 174°; C4-O6-C7-O8 138°; O6-C7-C9-S10 -134° | 0.037 |

**CCCC(=O)OC(=O)Cc1ccc(Cl)cc1**

| conformer | shape | relative energy (eV) |
| --- | --- | --- |
| 1 | C1-C2-C3-C4 180°; C2-C3-C4-O5 103°; C3-C4-O6-C7 166°; C4-O6-C7-O8 141°; O6-C7-C9-C10 -41° | 0.000 |
| 2 | C1-C2-C3-C4 -70°; C2-C3-C4-O5 -14°; C3-C4-O6-C7 159°; C4-O6-C7-O8 141°; O6-C7-C9-C10 -38° | 0.009 |
| 3 | C1-C2-C3-C4 -60°; C2-C3-C4-O5 132°; C3-C4-O6-C7 -162°; C4-O6-C7-O8 -138°; O6-C7-C9-C10 37° | 0.038 |
| 4 | C1-C2-C3-C4 -67°; C2-C3-C4-O5 -26°; C3-C4-O6-C7 40°; C4-O6-C7-O8 21°; O6-C7-C9-C10 78° | 0.051 |

**CCCC(=O)OC(=O)Cc1cccs1**

| conformer | shape | relative energy (eV) |
| --- | --- | --- |
| 1 | C1-C2-C3-C4 71°; C2-C3-C4-O5 1°; C3-C4-O6-C7 165°; C4-O6-C7-O8 136°; O6-C7-C9-C10 -35° | 0.000 |
| 2 | C1-C2-C3-C4 71°; C2-C3-C4-O5 13°; C3-C4-O6-C7 -158°; C4-O6-C7-O8 -140°; O6-C7-C9-C10 36° | 0.000 |
| 3 | C1-C2-C3-C4 -70°; C2-C3-C4-O5 -13°; C3-C4-O6-C7 160°; C4-O6-C7-O8 138°; O6-C7-C9-C10 -36° | 0.000 |
| 4 | C1-C2-C3-C4 72°; C2-C3-C4-O5 91°; C3-C4-O6-C7 173°; C4-O6-C7-O8 139°; O6-C7-C9-C10 -44° | 0.018 |
| 5 | C1-C2-C3-C4 63°; C2-C3-C4-O5 -152°; C3-C4-O6-C7 -175°; C4-O6-C7-O8 -140°; O6-C7-C9-C10 48° | 0.043 |